**Bond strengths, calculated (isolated molecules, 298.15 K, machine-learned potential, ±2 kJ/mol)**

**C=CCNc1cccc(Br)c1**

bond  radicals formed                              bond dissociation enthalpy (kJ/mol)
C-N   allyl radical ([CH2]C=C) + [NH]c1cccc(Br)c1  249
C-H   C=C[CH]Nc1cccc(Br)c1 + hydrogen atom ([H])   325
C-Br  C=CCNc1c[c]ccc1 + bromine atom ([Br])        345
N-H   C=CC[N]c1cccc(Br)c1 + hydrogen atom ([H])    376
C-C   vinyl radical ([CH]=C) + [CH2]Nc1cccc(Br)c1  384
C-N   C=CC[NH] + Brc1c[c]ccc1                      425
C-H   C=[C]CNc1cccc(Br)c1 + hydrogen atom ([H])    453
C-H   [CH]=CCNc1cccc(Br)c1 + hydrogen atom ([H])   467
C-H   C=CCNc1c[c]cc(Br)c1 + hydrogen atom ([H])    471
C-H   C=CCNc1[c]ccc(Br)c1 + hydrogen atom ([H])    474
C-H   C=CCNc1[c]c(Br)ccc1 + hydrogen atom ([H])    476
C-H   C=CCNc1cc[c]c(Br)c1 + hydrogen atom ([H])    482

**C=CCNc1cccc(C(C)(C)C)c1**

bond  radicals formed                                    bond dissociation enthalpy (kJ/mol)
C-N   allyl radical ([CH2]C=C) + CC(C)(C)c1cccc([NH])c1  243
C-C   C=CCNc1cccc([C](C)C)c1 + methyl radical ([CH3])    318
C-H   C=C[CH]Nc1cccc(C(C)(C)C)c1 + hydrogen atom ([H])   323
N-H   C=CC[N]c1cccc(C(C)(C)C)c1 + hydrogen atom ([H])    372
C-C   vinyl radical ([CH]=C) + [CH2]Nc1cccc(C(C)(C)C)c1  384
C-C   C=CCNc1c[c]ccc1 + tert-butyl radical (C[C](C)C)    411
C-N   C=CC[NH] + CC(C)(C)c1c[c]ccc1                      422
C-H   [CH2]C(C)(C)c1cccc(NCC=C)c1 + hydrogen atom ([H])  427
C-H   C=[C]CNc1cccc(C(C)(C)C)c1 + hydrogen atom ([H])    453
C-H   C=CCNc1[c]c(C(C)(C)C)ccc1 + hydrogen atom ([H])    466
C-H   [CH]=CCNc1cccc(C(C)(C)C)c1 + hydrogen atom ([H])   467
C-H   C=CCNc1c[c]cc(C(C)(C)C)c1 + hydrogen atom ([H])    469
C-H   C=CCNc1cc[c]c(C(C)(C)C)c1 + hydrogen atom ([H])    470
C-H   C=CCNc1[c]ccc(C(C)(C)C)c1 + hydrogen atom ([H])    473